Heats of reaction (computed, gas phase, 298.15 K, machine-learned potential, ±3 kJ/mol)

reaction: reaction enthalpy (kJ/mol) | ΔG (kJ/mol)
CCC1CC(C2CC2)CCC1C(F)(F)F + methane (C) ⇌ ethane (CC) + CC1CC(C2CC2)CCC1C(F)(F)F: 6.6 | 1.9
CCC1CC(C2CC2)CCC1C(F)(F)F + hydrogen ([H][H]) ⇌ CCCC1CCC(C(F)(F)F)C(CC)C1: -147.6 | -115.5
CCC1CC(C2CC2)CCC1C(F)(F)F + hydrogen ([H][H]) ⇌ CCC1CC(C(C)C)CCC1C(F)(F)F: -142.2 | -107.3
CCC1CC(C2CC2)CCC1C(F)(F)F + chlorine (ClCl) ⇌ CCC1CC(C2CC2)CCC1(Cl)C(F)(F)F + hydrogen chloride (Cl): -115.5 | -112.4